Computed tautomers (isolated molecules, 298.15 K, ±0.3 kcal/mol):

| tautomer A | tautomer B | ΔH (A to B) (kcal/mol) | ΔG (A to B) (kcal/mol) |
| --- | --- | --- | --- |
| COCC(=O)F | COC=C(O)F | 22.7 | 22.5 |